Computed geometry of CC(=O)Nc1cccc(NCc2nc3ncccc3s2)n1, C14H13N5OS (gas phase, Å, at the energy minimum)

Rotational constants (GHz): 0.398, 0.199, 0.151

34
CC(=O)Nc1cccc(NCc2nc3ncccc3s2)n1
C 0.143 1.630 -3.831
C -1.472 -3.290 0.977
C -1.289 1.393 3.118
H -0.741 1.416 -4.414
H 0.447 2.690 3.160
N -0.168 -1.279 0.992
C -0.397 -2.505 0.541
H 0.175 0.859 1.784
N -0.652 0.534 2.258
H 2.376 -2.899 -1.223
N 2.461 2.207 -2.300
H -0.945 3.223 4.133
C -2.114 -1.445 2.396
H 0.441 3.613 -4.602
C 0.679 0.704 -2.944
H 2.215 -1.981 0.284
C 1.715 -2.251 -0.648
H -3.161 -3.310 2.283
O -2.295 1.105 3.734
N 2.273 0.042 -1.345
H -1.626 -4.285 0.585
H 2.451 4.032 -3.229
N 0.475 -2.963 -0.432
C -0.639 2.752 3.205
C 1.833 1.034 -2.205
H -2.758 -0.984 3.123
H 0.512 -3.960 -0.541
C 1.498 -0.985 -1.421
C -2.321 -2.737 1.915
C -1.015 -0.763 1.891
C 1.938 3.082 -3.154
S 0.147 -0.885 -2.530
C 0.799 2.846 -3.932
H -0.981 3.364 2.372